**Computed reaction enthalpies from bond strengths (gas phase, 298.15 K, bond dissociation enthalpies in kcal/mol, from a machine-learned potential, ±0.5 kcal/mol)**

COC(=O)c1ccncn1 + hydrogen chloride (Cl) → O=C(OCCl)c1ccncn1 + hydrogen ([H][H])
Broken: C-H in COC(=O)c1ccncn1 99.4, Cl-H in hydrogen chloride (Cl) 103.0
Formed: C-Cl in O=C(OCCl)c1ccncn1 81.7, H-H in hydrogen ([H][H]) 104.1
ΔH = 202.4 - 185.8 = 16.6 kcal/mol

COC(=O)c1nccc(C(C)C)n1 + ammonia (N) → CON + CC(C)c1ccnc(C=O)n1
Broken: O-C in COC(=O)c1nccc(C(C)C)n1 98.6, N-H in ammonia (N) 107.2
Formed: O-N in CON 55.3, C-H in CC(C)c1ccnc(C=O)n1 91.2
ΔH = 205.8 - 146.5 = 59.3 kcal/mol

COC(=O)c1nccc(C=O)n1 + water (O) → methyl hydroperoxide (COO) + O=Cc1ccnc(C=O)n1
Broken: O-C in COC(=O)c1nccc(C=O)n1 99.1, O-H in water (O) 118.6
Formed: O-O in methyl hydroperoxide (COO) 44.1, C-H in O=Cc1ccnc(C=O)n1 91.7
ΔH = 217.7 - 135.8 = 81.9 kcal/mol

COC(=O)c1nccc(N)n1 + hydrogen chloride (Cl) → Nc1ccnc(Cl)n1 + methyl formate (COC=O)
Broken: C-C in COC(=O)c1nccc(N)n1 97.4, Cl-H in hydrogen chloride (Cl) 103.0
Formed: C-Cl in Nc1ccnc(Cl)n1 93.6, C-H in methyl formate (COC=O) 99.4
ΔH = 200.4 - 193.0 = 7.4 kcal/mol

COC(=O)c1ncccn1 + ammonia (N) → COC(=O)c1nccc(N)n1 + hydrogen ([H][H])
Broken: C-H in COC(=O)c1ncccn1 106.7, N-H in ammonia (N) 107.2
Formed: C-N in COC(=O)c1nccc(N)n1 108.0, H-H in hydrogen ([H][H]) 104.1
ΔH = 213.9 - 212.1 = 1.8 kcal/mol